Calculated vibrations (isolated molecules, harmonic):

O=CC[C@@H](O)[C@H](O)S, C4H8O3S:

Vibrational wavenumbers, cm⁻¹: 75, 89, 153, 162, 252, 271, 284, 301, 371, 438, 450, 553, 619, 676, 764, 798, 878, 941, 947, 983, 1079, 1107, 1147, 1213, 1238, 1280, 1314, 1347, 1394, 1420, 1428, 1438, 1454, 1765, 2703, 2958, 3035, 3044, 3080, 3099, 3772, 3794
Zero-point energy: 77.4 kcal/mol
Entropy at 298.15 K (vibrations below 60 cm^-1 counted as 60): 394.4 J/(mol K)
Rotational constants (GHz): 3.593, 0.915, 0.832

CC[C@@]1(NN)CCCCCN1, C8H19N3:

Vibrational wavenumbers, cm⁻¹: 86, 111, 143, 160, 227, 252, 271, 276, 319, 320, 350, 380, 400, 446, 468, 498, 540, 600, 657, 749, 786, 803, 817, 844, 866, 896, 948, 957, 990, 993, 1020, 1042, 1071, 1096, 1121, 1128, 1140, 1164, 1197, 1211, 1241, 1269, 1273, 1305, 1320, 1326, 1340, 1374, 1379, 1388, 1392, 1398, 1407, 1421, 1477, 1482, 1490, 1492, 1497, 1500, 1507, 1510, 1515, 1528, 1674, 3007, 3015, 3017, 3027, 3035, 3037, 3046, 3059, 3066, 3068, 3074, 3082, 3089, 3108, 3123, 3425, 3516, 3553, 3562
Zero-point energy: 175.5 kcal/mol
Entropy at 298.15 K (vibrations below 60 cm^-1 counted as 60): 429.1 J/(mol K)
Rotational constants (GHz): 1.419, 0.922, 0.735

O/N=C(\Cc1ccncc1)C(F)F, C8H8F2N2O:

Vibrational wavenumbers, cm⁻¹: 8, 53, 74, 88, 175, 184, 206, 306, 346, 379, 385, 401, 467, 498, 540, 589, 662, 679, 721, 750, 804, 862, 887, 892, 950, 982, 999, 1004, 1010, 1087, 1095, 1108, 1142, 1183, 1233, 1245, 1266, 1298, 1358, 1369, 1373, 1376, 1446, 1454, 1482, 1532, 1612, 1647, 1715, 3066, 3120, 3141, 3172, 3175, 3199, 3204, 3833
Zero-point energy: 98.4 kcal/mol
Entropy at 298.15 K (vibrations below 60 cm^-1 counted as 60): 449.0 J/(mol K)
Rotational constants (GHz): 1.401, 0.515, 0.421

FC(F)(F)[C@@H]1C[C@@H]1CCl, C5H6ClF3:

Vibrational wavenumbers, cm⁻¹: 44, 71, 123, 188, 243, 279, 363, 431, 484, 535, 603, 660, 776, 790, 826, 873, 889, 987, 1040, 1060, 1083, 1132, 1160, 1183, 1191, 1232, 1263, 1298, 1319, 1427, 1458, 1501, 1516, 3106, 3159, 3170, 3185, 3198, 3254
Zero-point energy: 67.3 kcal/mol
Entropy at 298.15 K (vibrations below 60 cm^-1 counted as 60): 392.5 J/(mol K)
Rotational constants (GHz): 3.028, 0.695, 0.652

C1CC(CSC[C@@H]2CO2)C1, C8H14OS:

Vibrational wavenumbers, cm⁻¹: 28, 52, 71, 94, 128, 181, 210, 234, 329, 378, 411, 452, 623, 730, 762, 779, 798, 801, 859, 872, 913, 919, 938, 958, 965, 986, 1042, 1096, 1101, 1102, 1137, 1160, 1171, 1200, 1214, 1236, 1255, 1259, 1265, 1268, 1270, 1288, 1290, 1305, 1390, 1432, 1456, 1481, 1484, 1491, 1518, 1531, 3042, 3047, 3049, 3054, 3059, 3068, 3103, 3105, 3112, 3115, 3120, 3133, 3142, 3208
Zero-point energy: 130.5 kcal/mol
Entropy at 298.15 K (vibrations below 60 cm^-1 counted as 60): 439.5 J/(mol K)
Rotational constants (GHz): 2.410, 0.527, 0.471

C#CCOCOCOC(F)(F)F, C6H7F3O3:

Vibrational wavenumbers, cm⁻¹: 10, 38, 53, 66, 81, 154, 190, 229, 304, 315, 387, 439, 446, 528, 546, 607, 636, 641, 656, 683, 694, 856, 923, 965, 980, 1021, 1047, 1096, 1158, 1181, 1201, 1216, 1273, 1309, 1311, 1340, 1355, 1399, 1435, 1462, 1488, 1524, 1529, 2177, 3039, 3057, 3108, 3110, 3127, 3179, 3461
Zero-point energy: 84.4 kcal/mol
Entropy at 298.15 K (vibrations below 60 cm^-1 counted as 60): 463.7 J/(mol K)
Rotational constants (GHz): 1.987, 0.449, 0.404